Computed bond lengths and angles (isolated molecules, atoms numbered as in the SMILES, hydrogens last)

CN[C@H]1CCNC[C@H]1O[C@@H]1CC[C@H]2[C@@H](C)[C@H](NO)CN[C@H]2O1:

bond: length (Å)
- C1-N2: 1.454
- N2-C3: 1.453
- C3-C4: 1.523
- C4-C5: 1.526
- C5-N6: 1.460
- N6-C7: 1.455
- C7-C8: 1.527
- C8-O9: 1.433
- O9-C10: 1.400
- C10-C11: 1.515
- C11-C12: 1.526
- C12-C13: 1.534
- C13-C14: 1.534
- C14-C15: 1.528
- C14-C16: 1.547
- C16-N17: 1.463
- N17-O18: 1.441
- C16-C19: 1.530
- C19-N20: 1.456
- N20-C21: 1.452
- C21-O22: 1.422
- C8-C3: 1.534
- O22-C10: 1.411
- C21-C13: 1.531

angle: value (degrees)
- C1-N2-C3: 114.5
- N2-C3-C4: 109.5
- N2-C3-C8: 114.9
- C4-C3-C8: 109.7
- C3-C4-C5: 111.2
- C4-C5-N6: 113.7
- C5-N6-C7: 111.1
- N6-C7-C8: 113.6
- C7-C8-O9: 111.1
- C7-C8-C3: 110.4
- O9-C8-C3: 107.1
- C8-O9-C10: 114.5
- O9-C10-C11: 108.6
- O9-C10-O22: 112.5

C#CC[C@H]1CS1:

bond: length (Å)
- C1#C2: 1.205
- C2-C3: 1.463
- C3-C4: 1.512
- C4-C5: 1.477
- C5-S6: 1.817
- S6-C4: 1.812

angle: value (degrees)
- C1-C2-C3: 178.0
- C2-C3-C4: 110.9
- C3-C4-C5: 118.9
- C3-C4-S6: 117.3
- C5-C4-S6: 66.2
- C4-C5-S6: 65.8
- C5-S6-C4: 48.0

C#Cc1[nH]cnc1N(C)C:

bond: length (Å)
- C1#C2: 1.210
- C2-C3: 1.410
- C3:N4: 1.391
- N4:C5: 1.344
- C5:N6: 1.315
- N6:C7: 1.371
- C7-N8: 1.380
- N8-C9: 1.453
- N8-C10: 1.449
- C7:C3: 1.392

angle: value (degrees)
- C1-C2-C3: 177.2
- C2-C3-N4: 120.5
- C2-C3-C7: 135.2
- N4-C3-C7: 104.2
- C3-N4-C5: 107.7
- N4-C5-N6: 112.1
- C5-N6-C7: 105.9
- N6-C7-N8: 120.3
- N6-C7-C3: 110.1
- N8-C7-C3: 129.6
- C7-N8-C9: 115.6
- C7-N8-C10: 116.3
- C9-N8-C10: 113.8

C#CCNC(=O)CC(C)C:

bond: length (Å)
- C1#C2: 1.204
- C2-C3: 1.460
- C3-N4: 1.451
- N4-C5: 1.357
- C5=O6: 1.220
- C5-C7: 1.513
- C7-C8: 1.526
- C8-C9: 1.523
- C8-C10: 1.522

angle: value (degrees)
- C1-C2-C3: 179.0
- C2-C3-N4: 110.4
- C3-N4-C5: 120.5
- N4-C5-O6: 121.5
- N4-C5-C7: 115.8
- O6-C5-C7: 122.7
- C5-C7-C8: 112.1
- C7-C8-C9: 110.8
- C7-C8-C10: 110.1
- C9-C8-C10: 111.0